## Bond dissociation enthalpy by substituent (computed, isolated molecules, 298.15 K, ±2 kJ/mol)

substituent: molecule, product, bond dissociation enthalpy (kJ/mol)
benzyl: CC(Cc1ccccc1)OS(C)(=O)=O, [CH2]S(=O)(=O)OC(C)Cc1ccccc1 + [H], 436.2
propargyl: C#CCC(C)OS(C)(=O)=O, C#CCC(C)OS([CH2])(=O)=O + [H], 437.4
4-(trifluoromethyl)phenyl: CC(OS(C)(=O)=O)c1ccc(C(F)(F)F)cc1, [CH2]S(=O)(=O)OC(C)c1ccc(C(F)(F)F)cc1 + [H], 437.4
4-methylphenyl: Cc1ccc(C(C)OS(C)(=O)=O)cc1, [CH2]S(=O)(=O)OC(C)c1ccc(C)cc1 + [H], 437.5
4-chlorophenyl: CC(OS(C)(=O)=O)c1ccc(Cl)cc1, [CH2]S(=O)(=O)OC(C)c1ccc(Cl)cc1 + [H], 437.5
bromo: CC(Br)OS(C)(=O)=O, [CH2]S(=O)(=O)OC(C)Br + [H], 437.7
hydroxy: CC(O)OS(C)(=O)=O, [CH2]S(=O)(=O)OC(C)O + [H], 437.8
4-pyridyl: CC(OS(C)(=O)=O)c1ccncc1, [CH2]S(=O)(=O)OC(C)c1ccncc1 + [H], 438.2
carboxy: CC(OS(C)(=O)=O)C(=O)O, [CH2]S(=O)(=O)OC(C)C(=O)O + [H], 438.4
chloro: CC(Cl)OS(C)(=O)=O, [CH2]S(=O)(=O)OC(C)Cl + [H], 438.5
acetoxy: CC(=O)OC(C)OS(C)(=O)=O, [CH2]S(=O)(=O)OC(C)OC(C)=O + [H], 438.6
methylsulfonyl: CC(OS(C)(=O)=O)S(C)(=O)=O, [CH2]S(=O)(=O)OC(C)S(C)(=O)=O + [H], 439.0
trifluoromethoxy: CC(OC(F)(F)F)OS(C)(=O)=O, [CH2]S(=O)(=O)OC(C)OC(F)(F)F + [H], 439.2
isopropenyl: C=C(C)C(C)OS(C)(=O)=O, [CH2]S(=O)(=O)OC(C)C(=C)C + [H], 439.4
isopropyl: CC(C)C(C)OS(C)(=O)=O, [CH2]S(=O)(=O)OC(C)C(C)C + [H], 439.7
ethyl: CCC(C)OS(C)(=O)=O, [CH2]S(=O)(=O)OC(C)CC + [H], 439.8
cyclobutyl: CC(OS(C)(=O)=O)C1CCC1, [CH2]S(=O)(=O)OC(C)C1CCC1 + [H], 439.8
cyanomethyl: CC(CC#N)OS(C)(=O)=O, [CH2]S(=O)(=O)OC(C)CC#N + [H], 439.9
vinyl: C=CC(C)OS(C)(=O)=O, [CH2]S(=O)(=O)OC(C)C=C + [H], 440.1
hydroxymethyl: CC(CO)OS(C)(=O)=O, [CH2]S(=O)(=O)OC(C)CO + [H], 440.1

phenyl: CC(=O)OC(F)Cc1ccccc1, CC(=O)OC(F)[CH]c1ccccc1 + [H], 380.7
dimethylamino: CC(=O)OC(F)CN(C)C, CC(=O)OC(F)[CH]N(C)C + [H], 381.8
acetamido: CC(=O)NCC(F)OC(C)=O, CC(=O)N[CH]C(F)OC(C)=O + [H], 393.9
dimethylphosphino: CC(=O)OC(F)CP(C)C, CC(=O)OC(F)[CH]P(C)C + [H], 406.1
carboxymethyl: CC(=O)OC(F)CCC(=O)O, CC(=O)OC(F)[CH]CC(=O)O + [H], 426.1
hydroxymethyl: CC(=O)OC(F)CCO, CC(=O)OC(F)[CH]CO + [H], 426.2
H: CC(=O)OC(C)F, [CH2]C(F)OC(C)=O + [H], 437.7